Heats of reaction, computed (gas phase, 298.15 K, machine-learned potential, ±0.8 kcal/mol):

| reaction | type | ΔH (kcal/mol) | ΔG (kcal/mol) |
| --- | --- | --- | --- |
| O=[N+]([O-])c1cccc2cc(C(F)(F)F)[nH]c12 + chlorine, ClCl -> O=[N+]([O-])c1cc(Cl)cc2cc(C(F)(F)F)[nH]c12 + hydrogen chloride, Cl | chlorination of the aromatic ring | -27.3 | -26.9 |
| O=[N+]([O-])c1cccc2cc(C(F)(F)F)[nH]c12 + nitric acid, O[N+](=O)[O-] -> O=[N+]([O-])c1c(C(F)(F)F)[nH]c2c([N+](=O)[O-])cccc12 + water, O | nitration of the aromatic ring with nitric acid | -24.4 | -22.6 |
| O=[N+]([O-])c1cccc2cc(CO)[nH]c12 + methane, C -> methanol, CO + Cc1cc2cccc([N+](=O)[O-])c2[nH]1 | exchange of groups with methane | 4.1 | 2.0 |
| O=[N+]([O-])c1cccc2cc(CO)[nH]c12 + chlorine, ClCl -> O=[N+]([O-])c1cccc2c(Cl)c(CO)[nH]c12 + hydrogen chloride, Cl | chlorination of the aromatic ring | -27.2 | -26.8 |
| O=[N+]([O-])c1cccc2cc(Cl)[nH]c12 + nitric acid, O[N+](=O)[O-] -> O=[N+]([O-])c1ccc([N+](=O)[O-])c2[nH]c(Cl)cc12 + water, O | nitration of the aromatic ring with nitric acid | -27.8 | -26.4 |
| O=[N+]([O-])c1cccc2cc(Cl)[nH]c12 + 3 hydrogen, [H][H] -> Nc1cccc2cc(Cl)[nH]c12 + 2 water, O | reduction of the nitro group with hydrogen | -105.3 | -102.6 |
| O=[N+]([O-])c1cccc2cc(O)[nH]c12 + chlorine, ClCl -> O=[N+]([O-])c1ccc(Cl)c2cc(O)[nH]c12 + hydrogen chloride, Cl | chlorination of the aromatic ring | -29.7 | -29.2 |
| O=[N+]([O-])c1cccc2cc(O)[nH]c12 + chlorine, ClCl -> O=[N+]([O-])c1c(Cl)ccc2cc(O)[nH]c12 + hydrogen chloride, Cl | chlorination of the aromatic ring | -21.2 | -20.7 |
| O=[N+]([O-])c1cccc2cc(S)[nH]c12 + chlorine, ClCl -> O=[N+]([O-])c1ccc(Cl)c2cc(S)[nH]c12 + hydrogen chloride, Cl | chlorination of the aromatic ring | -28.3 | -28.3 |
| O=[N+]([O-])c1cccc2cc(S)[nH]c12 + nitric acid, O[N+](=O)[O-] -> O=[N+]([O-])c1cc([N+](=O)[O-])c2[nH]c(S)cc2c1 + water, O | nitration of the aromatic ring with nitric acid | -29.0 | -27.6 |
| O=[N+]([O-])c1cccc2cc[nH]c12 + 3 hydrogen, [H][H] -> Nc1cccc2cc[nH]c12 + 2 water, O | reduction of the nitro group with hydrogen | -104.4 | -101.6 |
| O=[N+]([O-])c1cccc2cc[nH]c12 + nitric acid, O[N+](=O)[O-] -> O=[N+]([O-])c1cc2cccc([N+](=O)[O-])c2[nH]1 + water, O | nitration of the aromatic ring with nitric acid | -26.9 | -25.6 |
| OCc1cc2cccc(Cl)c2[nH]1 + nitric acid, O[N+](=O)[O-] -> O=[N+]([O-])c1ccc2cc(CO)[nH]c2c1Cl + water, O | nitration of the aromatic ring with nitric acid | -24.8 | -23.3 |
| OCc1cc2cccc(Cl)c2[nH]1 + methane, C -> methanol, CO + Cc1cc2cccc(Cl)c2[nH]1 | exchange of groups with methane | 4.8 | 2.6 |
| OCc1cc2cccc(O)c2[nH]1 + nitric acid, O[N+](=O)[O-] -> O=[N+]([O-])c1c(CO)[nH]c2c(O)cccc12 + water, O | nitration of the aromatic ring with nitric acid | -33.0 | -31.2 |
| OCc1cc2cccc(O)c2[nH]1 + chlorine, ClCl -> Oc1cccc2cc(C(O)Cl)[nH]c12 + hydrogen chloride, Cl | chlorination of a saturated carbon | -32.3 | -31.3 |